Conformers (calculated, gas phase, atoms numbered as in the SMILES, hydrogens last, ±0.1 kcal/mol)

CC(=O)C[C@@H]1C(=O)NC(=O)[C@@H]1c1ccco1:

conformer: shape | ΔE (kcal/mol)
1: C1-C2-C4-C5 -165°; C2-C4-C5-C6 -174°; C9-C11-C12-C13 136° | 0.00
2: C1-C2-C4-C5 163°; C2-C4-C5-C6 59°; C9-C11-C12-C13 -17° | 0.80
3: C1-C2-C4-C5 -166°; C2-C4-C5-C6 -164°; C9-C11-C12-C13 -14° | 1.23
4: C1-C2-C4-C5 137°; C2-C4-C5-C6 -75°; C9-C11-C12-C13 125° | 2.38
5: C1-C2-C4-C5 165°; C2-C4-C5-C6 52°; C9-C11-C12-C13 125° | 3.18

CC(=O)C[C@@H]1C(=O)NC(=O)[C@H]1c1ccco1:

1: C1-C2-C4-C5 -178°; C2-C4-C5-C6 57°; C9-C11-C12-C13 -8° | 0.00
2: C1-C2-C4-C5 179°; C2-C4-C5-C6 57°; C9-C11-C12-C13 -10° | 0.01
3: C1-C2-C4-C5 -175°; C2-C4-C5-C6 56°; C9-C11-C12-C13 -115° | 0.03
4: C1-C2-C4-C5 81°; C2-C4-C5-C6 176°; C9-C11-C12-C13 -127° | 2.04
5: C1-C2-C4-C5 175°; C2-C4-C5-C6 -175°; C9-C11-C12-C13 -121° | 2.35

CCC[C@@](C)(CO)[C@@H]1CCNC1:

1: C1-C2-C3-C4 175°; C2-C3-C4-C5 -64°; C3-C4-C6-O7 55°; C4-C6-O7-H25 70°; C3-C4-C8-C9 -180° | 0.00
2: C1-C2-C3-C4 -179°; C2-C3-C4-C5 -59°; C3-C4-C6-O7 51°; C4-C6-O7-H25 179°; C3-C4-C8-C9 62° | 0.78
3: C1-C2-C3-C4 -176°; C2-C3-C4-C5 68°; C3-C4-C6-O7 66°; C4-C6-O7-H25 -177°; C3-C4-C8-C9 -164° | 1.26
4: C1-C2-C3-C4 -176°; C2-C3-C4-C5 -39°; C3-C4-C6-O7 -63°; C4-C6-O7-H25 -70°; C3-C4-C8-C9 61° | 1.53
5: C1-C2-C3-C4 174°; C2-C3-C4-C5 32°; C3-C4-C6-O7 175°; C4-C6-O7-H25 176°; C3-C4-C8-C9 52° | 2.06

C#CCOC(=O)NC:

1: C2-C3-O4-C5 179°; C3-O4-C5-O6 -1°; O4-C5-N7-C8 173° | 0.00
2: C2-C3-O4-C5 177°; C3-O4-C5-O6 0°; O4-C5-N7-C8 -176° | 0.02
3: C2-C3-O4-C5 84°; C3-O4-C5-O6 5°; O4-C5-N7-C8 175° | 0.07
4: C2-C3-O4-C5 -180°; C3-O4-C5-O6 -1°; O4-C5-N7-C8 6° | 1.17
5: C2-C3-O4-C5 -84°; C3-O4-C5-O6 -4°; O4-C5-N7-C8 -9° | 1.40

15
C#CCOC(=O)NC conformer 1, 0.00 kcal/mol
C -2.0158 -3.4796 -0.3216
C -1.1309 -2.6698 -0.4208
C -0.0370 -1.7177 -0.5595
O -0.4706 -0.4644 -0.0207
C 0.4834 0.4973 -0.0792
O 1.5930 0.3226 -0.5278
N 0.0032 1.6601 0.4117
C 0.8770 2.7961 0.6003
H -2.7992 -4.1897 -0.2297
H 0.2359 -1.5911 -1.6056
H 0.8459 -2.0612 -0.0237
H -0.8888 1.6258 0.8683
H 0.2821 3.7048 0.6099
H 1.4461 2.7292 1.5276
H 1.5759 2.8377 -0.2291

15
C#CCOC(=O)NC conformer 2, 0.02 kcal/mol
C -2.0269 -2.6036 2.3226
C -1.1216 -1.9394 1.8890
C -0.0018 -1.1453 1.4008
O -0.4464 -0.4105 0.2558
C 0.5041 0.4167 -0.2477
O 1.6168 0.5255 0.2146
N 0.0135 1.0908 -1.3089
C 0.8408 1.9862 -2.0839
H -2.8275 -3.1893 2.7005
H 0.8345 -1.7850 1.1242
H 0.3450 -0.4550 2.1675
H -0.9068 0.8451 -1.6215
H 1.2167 1.5119 -2.9902
H 0.2737 2.8735 -2.3540
H 1.6859 2.2783 -1.4688

15
C#CCOC(=O)NC conformer 3, 0.07 kcal/mol
C -1.3290 -2.5798 -1.8301
C -0.3170 -2.1759 -1.3180
C 0.9210 -1.6919 -0.7108
O 0.9569 -0.2650 -0.6491
C 0.3256 0.2627 0.4342
O -0.1519 -0.3907 1.3307
N 0.3464 1.6107 0.3681
C -0.3633 2.4016 1.3485
H -2.2285 -2.9344 -2.2679
H 1.0315 -2.1038 0.2894
H 1.7744 -1.9730 -1.3210
H 0.6420 2.0223 -0.4966
H -1.4394 2.4020 1.1753
H -0.1753 1.9933 2.3369
H 0.0065 3.4221 1.3103

15
C#CCOC(=O)NC conformer 4, 1.17 kcal/mol
C 3.3912 -0.4438 0.9772
C 2.4181 -0.6928 0.3140
C 1.2613 -1.0222 -0.5082
O 0.1736 -0.1883 -0.0934
C -0.9651 -0.4185 -0.7899
O -1.0577 -1.2330 -1.6804
N -1.9657 0.3715 -0.3426
C -1.8090 1.4147 0.6504
H 4.2485 -0.2225 1.5626
H 1.4724 -0.8506 -1.5622
H 0.9860 -2.0685 -0.3892
H -2.8123 0.3065 -0.8747
H -2.7942 1.8015 0.8936
H -1.1875 2.2329 0.2887
H -1.3596 1.0132 1.5541

CC(=O)N1CSC[C@@H](C#N)C1:

1: C1-C2-N4-C5 -22° | 0.00
2: C1-C2-N4-C5 172° | 0.98
3: C1-C2-N4-C5 -174° | 1.54
4: C1-C2-N4-C5 7° | 2.15
5: C1-C2-N4-C5 -21° | 4.59

CCc1nc(C(=O)F)n(P(C)C)n1:

1: C1-C2-C3-N4 -64°; N4-C5-C6-O7 -167°; C5-N9-P10-C11 -88° | 0.00
2: C1-C2-C3-N4 63°; N4-C5-C6-O7 -30°; C5-N9-P10-C11 -132° | 1.88
3: C1-C2-C3-N4 64°; N4-C5-C6-O7 175°; C5-N9-P10-C11 55° | 2.33